## Geometry and vibrations (calculated, gas phase, Å, at the energy minimum)

### NC(=O)[C@H]1CCCC[C@H]1CO, C8H15NO2

26
NC(=O)[C@H]1CCCC[C@H]1CO C8H15NO2
N 2.2473 -0.8042 2.0926
C 1.0454 -0.2405 1.8280
O 0.4878 0.4866 2.6390
C 0.4422 -0.5749 0.4800
C -1.0322 -0.9480 0.6430
C -1.6440 -1.3453 -0.6954
C -1.4594 -0.2478 -1.7373
C 0.0153 0.1213 -1.8771
C 0.6384 0.5627 -0.5486
C 0.0894 1.9257 -0.1164
O 0.9044 2.5895 0.8287
H 2.7203 -0.5424 2.9387
H 2.7345 -1.3438 1.4044
H 0.9679 -1.4498 0.0807
H -1.5686 -0.1014 1.0726
H -1.1211 -1.7654 1.3606
H -1.1614 -2.2603 -1.0532
H -2.7019 -1.5765 -0.5664
H -1.8519 -0.5739 -2.7012
H -2.0369 0.6326 -1.4453
H 0.5612 -0.7494 -2.2530
H 0.1416 0.9156 -2.6154
H 1.7122 0.7089 -0.6978
H -0.9347 1.8392 0.2544
H 0.0627 2.5689 -0.9972
H 0.7417 2.1726 1.6818

Frequencies (harmonic, cm-1): 40, 78, 146, 158, 211, 241, 264, 276, 308, 331, 388, 418, 487, 515, 586, 587, 611, 647, 748, 797, 837, 856, 892, 922, 936, 975, 990, 1046, 1061, 1078, 1096, 1103, 1109, 1150, 1166, 1224, 1227, 1266, 1281, 1306, 1320, 1341, 1358, 1372, 1384, 1390, 1397, 1421, 1439, 1448, 1489, 1494, 1498, 1508, 1517, 1629, 1739, 3004, 3015, 3016, 3029, 3034, 3038, 3048, 3070, 3078, 3081, 3084, 3099, 3605, 3747, 3764
Zero-point energy: 6.312 eV
Entropy at 298.15 K (vibrations below 60 cm^-1 counted as 60): 426.2 J/(mol K)
Rotational constants (GHz): 1.535, 0.919, 0.724

### NC(=O)[C@H]1CCCC[C@H]1O, C7H13NO2

23
NC(=O)[C@H]1CCCC[C@H]1O C7H13NO2
N 1.6997 0.7366 2.5482
C 1.0367 1.1934 1.4583
O 0.8189 2.3874 1.3011
C 0.5735 0.1348 0.4797
C -0.8226 -0.3732 0.8630
C -1.2791 -1.4535 -0.1123
C -1.2555 -0.9449 -1.5499
C 0.1246 -0.4127 -1.9216
C 0.5802 0.6716 -0.9595
O -0.2995 1.7678 -1.1083
H 1.9506 1.3923 3.2656
H 1.8443 -0.2418 2.7014
H 1.2734 -0.7070 0.5220
H -0.8115 -0.7578 1.8847
H -1.5169 0.4680 0.8362
H -0.6157 -2.3200 -0.0228
H -2.2805 -1.7926 0.1548
H -1.9850 -0.1420 -1.6620
H -1.5417 -1.7437 -2.2353
H 0.1185 0.0025 -2.9294
H 0.8555 -1.2261 -1.9053
H 1.6033 0.9769 -1.2104
H -0.0713 2.3841 -0.3981

Frequencies (harmonic, cm-1): 32, 131, 167, 200, 209, 266, 309, 327, 356, 396, 479, 533, 580, 640, 646, 704, 747, 787, 840, 860, 914, 928, 932, 1008, 1042, 1048, 1078, 1096, 1099, 1155, 1160, 1228, 1255, 1271, 1304, 1308, 1335, 1361, 1372, 1390, 1396, 1404, 1431, 1466, 1481, 1491, 1493, 1505, 1628, 1740, 2989, 3012, 3017, 3032, 3040, 3048, 3077, 3090, 3093, 3100, 3608, 3696, 3751
Zero-point energy: 5.522 eV
Entropy at 298.15 K (vibrations below 60 cm^-1 counted as 60): 400.2 J/(mol K)
Rotational constants (GHz): 2.287, 1.028, 0.840